## Proton affinities, computed (gas phase, 298.15 K, ±0.02 eV)

### N#Cc1ccc(C=NOC(=O)CS)cc1

ion formed: atom, proton affinity (eV)
N#Cc1ccc(C=[NH+]OC(=O)CS)cc1: N, 8.914
N#Cc1ccc(C=NOC(=[OH+])CS)cc1: O, 8.751
[NH+]#Cc1ccc(C=NOC(=O)CS)cc1: N, 8.404
N#Cc1ccc(C=N[OH+]C(=O)CS)cc1: O, 7.626

### NC(=O)C=NOC(=O)C[N+](=O)[O-]

NC(=[OH+])C=NOC(=O)C[N+](=O)[O-]: O, 8.704
NC(=O)C=[NH+]OC(=O)C[N+](=O)[O-]: N, 8.389
NC(=O)C=NOC(=[OH+])C[N+](=O)[O-]: O, 8.121

### NC(=O)CC(=O)ON=CB(O)O

NC(=[OH+])CC(=O)ON=CB(O)O: O, 9.154
NC(=O)CC(=O)O[NH+]=CB(O)O: N, 9.036
NC(=O)CC(=[OH+])ON=CB(O)O: O, 8.793
NC(=O)CC(=O)ON=CB(O)[OH2+]: O, 7.970

### NC(=O)CC(=O)ON=C[N+](=O)[O-]

NC(=[OH+])CC(=O)ON=C[N+](=O)[O-]: O, 8.985

### NC=NOC(=O)CC(=O)O

NC=[NH+]OC(=O)CC(=O)O: N, 9.618
NC=NOC(=[OH+])CC(=O)O: O, 9.157

### NC=NOC(=O)CC(N)=O

NC=[NH+]OC(=O)CC(N)=O: N, 9.835
NC=NOC(=O)CC(N)=[OH+]: O, 9.552

### NC=NOC(=O)Cc1cccs1

NC=[NH+]OC(=O)Cc1cccs1: N, 9.604
NC=NOC(=[OH+])Cc1cccs1: O, 9.250
NC=N[OH+]C(=O)Cc1cccs1: O, 8.180

### NCC(=O)ON=CC1CCC1

[NH3+]CC(=O)ON=CC1CCC1: N, 9.552
NCC(=[OH+])ON=CC1CCC1: O, 9.267
NCC(=O)O[NH+]=CC1CCC1: N, 9.218

### NCC=NOC(=O)CCN

NCC=NOC(=O)CC[NH3+]: N, 9.860
NCCC(=O)ON=CC[NH3+]: N, 9.777
NCC=[NH+]OC(=O)CCN: N, 9.551

### NCC=NOC(=O)Cc1ccc([N+](=O)[O-])cc1

[NH3+]CC=NOC(=O)Cc1ccc([N+](=O)[O-])cc1: N, 9.411
NCC=[NH+]OC(=O)Cc1ccc([N+](=O)[O-])cc1: N, 9.261
NCC=NOC(=[OH+])Cc1ccc([N+](=O)[O-])cc1: O, 8.849

### NCCC(=O)ON=C[SiH3]

[NH3+]CCC(=O)ON=C[SiH3]: N, 9.809
NCCC(=O)O[NH+]=C[SiH3]: N, 9.186

### Nc1ccc(CC(=O)ON=CC2CO2)cc1

Nc1ccc(CC(=O)O[NH+]=CC2CO2)cc1: N, 9.278
[NH3+]c1ccc(CC(=O)ON=CC2CO2)cc1: N, 9.198
Nc1ccc(CC(=[OH+])ON=CC2CO2)cc1: O, 9.158